Bond strengths (computed, isolated molecules, 298.15 K, some bonds left out, ±2 kJ/mol)

Nc1ccc(C(NCl)C(=O)O)cc1

bond: radicals formed; bond dissociation enthalpy (kJ/mol)
C-H: Nc1[c]cc(C(NCl)C(=O)O)cc1 + hydrogen atom ([H]); 475
C-H: Nc1c[c]c(C(NCl)C(=O)O)cc1 + hydrogen atom ([H]); 473
C-O: Nc1ccc(C([C]=O)NCl)cc1 + hydroxyl radical ([OH]); 459
C-N: amino radical ([NH2]) + O=C(O)C(NCl)c1cc[c]cc1; 440
N-H: [NH]c1ccc(C(NCl)C(=O)O)cc1 + hydrogen atom ([H]); 385
N-H: Nc1ccc(C([N]Cl)C(=O)O)cc1 + hydrogen atom ([H]); 382
C-C: Nc1cc[c]cc1 + O=C(O)[CH]NCl; 371
Cl-N: [NH]C(C(=O)O)c1ccc(N)cc1 + chlorine atom ([Cl]); 253
C-N: Nc1ccc([CH]C(=O)O)cc1 + [NH]Cl; 247

CS(=O)(=O)N1CCN(C=O)CC1

C-H: [CH2]S(=O)(=O)N1CCN(C=O)CC1 + hydrogen atom ([H]); 434
C-H: CS(=O)(=O)N1C[CH]N(C=O)CC1 + hydrogen atom ([H]); 404
C-H: CS(=O)(=O)N1[CH]CN(C=O)CC1 + hydrogen atom ([H]); 400
C-N: CS(=O)(=O)N1CC[N]CC1 + formyl radical ([CH]=O); 396
C-H: CS(=O)(=O)N1CCN([C]=O)CC1 + hydrogen atom ([H]); 395
C-S: methyl radical ([CH3]) + O=CN1CCN([S](=O)=O)CC1; 311
N-S: C[S](=O)=O + O=CN1CC[N]CC1; 301

CC(=O)OCN=CCC1CC1

C-H: CC(=O)OCN=CCC1[CH]C1 + hydrogen atom ([H]); 455
C-H: CC(=O)OCN=CC[C]1CC1 + hydrogen atom ([H]); 447
C-H: [CH2]C(=O)OCN=CCC1CC1 + hydrogen atom ([H]); 413
C-H: CC(=O)OCN=[C]CC1CC1 + hydrogen atom ([H]); 409
C-O: acetyl radical (C[C]=O) + [O]CN=CCC1CC1; 408
C-C: methyl radical ([CH3]) + O=[C]OCN=CCC1CC1; 395
C-C: [CH]=NCOC(C)=O + [CH2]C1CC1; 371
C-C: [CH2]C=NCOC(C)=O + [CH]1CC1; 368
C-H: CC(=O)OCN=C[CH]C1CC1 + hydrogen atom ([H]); 355
C-H: CC(=O)O[CH]N=CCC1CC1 + hydrogen atom ([H]); 354
C-O: CC([O])=O + [CH2]N=CCC1CC1; 329
C-N: [CH2]OC(C)=O + [N]=CCC1CC1; 317

C#CCNC

C-H: [C]#CCNC + hydrogen atom ([H]); 554
C-C: [C]#C + [CH2]NC; 487
N-H: C#CC[N]C + hydrogen atom ([H]); 402
C-H: C#CCN[CH2] + hydrogen atom ([H]); 393
C-N: C#CC[NH] + methyl radical ([CH3]); 347
C-H: C#C[CH]NC + hydrogen atom ([H]); 340
C-N: C#C[CH2] + C[NH]; 296

C=CC(OC(=O)CBr)c1ccc(Cl)cc1

C-H: C=CC(OC(=O)CBr)c1c[c]c(Cl)cc1 + hydrogen atom ([H]); 480
C-H: C=CC(OC(=O)CBr)c1[c]cc(Cl)cc1 + hydrogen atom ([H]); 475
C-H: [CH]=CC(OC(=O)CBr)c1ccc(Cl)cc1 + hydrogen atom ([H]); 469
C-H: C=[C]C(OC(=O)CBr)c1ccc(Cl)cc1 + hydrogen atom ([H]); 461
C-O: C=CC([O])c1ccc(Cl)cc1 + O=[C]CBr; 414
C-Cl: C=CC(OC(=O)CBr)c1cc[c]cc1 + chlorine atom ([Cl]); 406
C-H: C=CC(OC(=O)[CH]Br)c1ccc(Cl)cc1 + hydrogen atom ([H]); 391
C-C: C=CC(O[C]=O)c1ccc(Cl)cc1 + [CH2]Br; 374
C-C: C=C[CH]OC(=O)CBr + Clc1cc[c]cc1; 368
C-C: vinyl radical ([CH]=C) + O=C(CBr)O[CH]c1ccc(Cl)cc1; 367
C-H: C=C[C](OC(=O)CBr)c1ccc(Cl)cc1 + hydrogen atom ([H]); 333
C-O: C=C[CH]c1ccc(Cl)cc1 + [O]C(=O)CBr; 285
C-Br: [CH2]C(=O)OC(C=C)c1ccc(Cl)cc1 + bromine atom ([Br]); 264

OCC[SiH2]OCC1CO1

O-Si: OCC[SiH2] + [O]CC1CO1; 495
O-H: [O]CC[SiH2]OCC1CO1 + hydrogen atom ([H]); 453
C-H: OCC[SiH2]OCC1[CH]O1 + hydrogen atom ([H]); 439
C-H: OCC[SiH2]OC[C]1CO1 + hydrogen atom ([H]); 438
C-H: OC[CH][SiH2]OCC1CO1 + hydrogen atom ([H]); 404
C-C: [CH2]O[SiH2]CCO + [CH]1CO1; 396
C-H: O[CH]C[SiH2]OCC1CO1 + hydrogen atom ([H]); 394
C-O: [O][SiH2]CCO + [CH2]C1CO1; 393
C-O: hydroxyl radical ([OH]) + [CH2]C[SiH2]OCC1CO1; 391
Si-H: OCC[SiH]OCC1CO1 + hydrogen atom ([H]); 390
C-Si: [CH2]CO + [SiH2]OCC1CO1; 385
C-H: OCC[SiH2]O[CH]C1CO1 + hydrogen atom ([H]); 384
C-C: [CH2]O + [CH2][SiH2]OCC1CO1; 355

COCC(CCCO)C(=O)O

C-O: COCC([C]=O)CCCO + hydroxyl radical ([OH]); 455
O-H: COCC(CCCO)C([O])=O + hydrogen atom ([H]); 454
O-H: COCC(CCC[O])C(=O)O + hydrogen atom ([H]); 439
C-H: COCC(C[CH]CO)C(=O)O + hydrogen atom ([H]); 407
C-H: COCC([CH]CCO)C(=O)O + hydrogen atom ([H]); 405
C-H: [CH2]OCC(CCCO)C(=O)O + hydrogen atom ([H]); 400
C-O: [CH2]CCC(COC)C(=O)O + hydroxyl radical ([OH]); 396
C-H: CO[CH]C(CCCO)C(=O)O + hydrogen atom ([H]); 395
C-H: COCC(CC[CH]O)C(=O)O + hydrogen atom ([H]); 383
C-C: [CH2]C(COC)C(=O)O + [CH2]CO; 376
C-C: COC[CH]CCCO + O=[C]O; 374
C-H: COC[C](CCCO)C(=O)O + hydrogen atom ([H]); 373
C-C: [CH2]CC(COC)C(=O)O + [CH2]O; 360
C-O: methoxy radical (C[O]) + [CH2]C(CCCO)C(=O)O; 352
C-O: methyl radical ([CH3]) + [O]CC(CCCO)C(=O)O; 351
C-C: COC[CH]C(=O)O + [CH2]CCO; 349
C-C: [CH2]OC + O=C(O)[CH]CCCO; 329

NCCNCC(N)=O

N-H: [NH]C(=O)CNCCN + hydrogen atom ([H]); 484
N-H: [NH]CCNCC(N)=O + hydrogen atom ([H]); 418
C-N: NCCNC[C]=O + amino radical ([NH2]); 415
C-H: N[CH]CNCC(N)=O + hydrogen atom ([H]); 394
N-H: NCC[N]CC(N)=O + hydrogen atom ([H]); 393
C-H: NC[CH]NCC(N)=O + hydrogen atom ([H]); 383
C-H: NCCN[CH]C(N)=O + hydrogen atom ([H]); 368
C-N: amino radical ([NH2]) + [CH2]CNCC(N)=O; 362
C-N: [CH2]CN + [NH]CC(N)=O; 351
C-N: [NH]CCN + [CH2]C(N)=O; 339
C-C: [CH2]NCCN + N[C]=O; 339
C-C: [CH2]N + [CH2]NCC(N)=O; 322